Calculated heats of reaction (gas phase, 298.15 K, ±0.5 to 1.2 kcal/mol)

| reaction | heat of reaction (kcal/mol) |
| --- | --- |
| NC(=O)C1COO1 + methane (C) = CC1COO1 + formamide (NC=O) | 7.3 |
| NC(=O)C1COO1 + chlorine (ClCl) = NC(=O)C1OOC1Cl + hydrogen chloride (Cl) | -30.7 |
| CC(=O)ON1CCC(Cc2ccccc2)CC1 + chlorine (ClCl) = CC(=O)ON1CCC(Cc2ccccc2)C(Cl)C1 + hydrogen chloride (Cl) | -32.1 |
| CC(=O)ON1CCC(Cc2ccccc2)CC1 + chlorine (ClCl) = CC(=O)ON1CCC(Cc2ccc(Cl)cc2)CC1 + hydrogen chloride (Cl) | -29.0 |
| CS(=O)(=O)c1csc(S(C)(=O)=O)n1 + nitric acid (O[N+](=O)[O-]) = CS(=O)(=O)c1nc(S(C)(=O)=O)c([N+](=O)[O-])s1 + water (O) | -13.6 |
| CS(=O)(=O)c1csc(S(C)(=O)=O)n1 + chlorine (ClCl) = CS(=O)(=O)c1nc(S(=O)(=O)CCl)cs1 + hydrogen chloride (Cl) | -22.6 |
| Cc1c(F)ccnc1OC1CCc2ccc([Si](C)(C)C)cc21 + nitric acid (O[N+](=O)[O-]) = Cc1c(F)ccnc1OC1CCc2cc([N+](=O)[O-])c([Si](C)(C)C)cc21 + water (O) | -30.9 |
| Cc1c(F)ccnc1OC1CCc2ccc([Si](C)(C)C)cc21 + nitric acid (O[N+](=O)[O-]) = Cc1c(F)ccnc1OC1CCc2ccc([Si](C)(C)C)c([N+](=O)[O-])c21 + water (O) | -29.0 |
| O=[N+]([O-])C(S)c1ccccc1 + nitric acid (O[N+](=O)[O-]) = O=[N+]([O-])c1ccccc1C(S)[N+](=O)[O-] + water (O) | -25.6 |
| O=[N+]([O-])C(S)c1ccccc1 + methane (C) = toluene (Cc1ccccc1) + O=[N+]([O-])CS | 3.7 |
| CC(=O)C(=O)C(=O)C(F)(F)F + hydrogen ([H][H]) = CC(=O)C(=O)C(O)C(F)(F)F | -31.7 |
| CC(=O)C(=O)C(=O)C(F)(F)F + hydrogen cyanide (C#N) = CC(=O)C(O)(C#N)C(=O)C(F)(F)F | -16.2 |
| COc1cc(C(C)(C)C)no1 + chlorine (ClCl) = CC(C)(C)c1cc(OCCl)on1 + hydrogen chloride (Cl) | -28.5 |
| COc1cc(C(C)(C)C)no1 + methane (C) = isobutane (CC(C)C) + COc1cc(C)no1 | 4.1 |
| C[Si](C)(C)CSSCc1cccs1 + chlorine (ClCl) = C[Si](C)(C)CSSCc1sccc1Cl + hydrogen chloride (Cl) | -28.1 |
| C[Si](C)(C)CSSCc1cccs1 + methane (C) = CSSC[Si](C)(C)C + 2-methylthiophene (Cc1cccs1) | 6.0 |
| CS(=O)CCBr + chlorine (ClCl) = CS(=O)C(Cl)CBr + hydrogen chloride (Cl) | -27.2 |
| CS(=O)CCBr + chlorine (ClCl) = O=S(CCl)CCBr + hydrogen chloride (Cl) | -24.8 |
| COC(=O)c1ccnc([N+](=O)[O-])c1 + chlorine (ClCl) = COC(=O)c1cc([N+](=O)[O-])ncc1Cl + hydrogen chloride (Cl) | -23.0 |
| COC(=O)c1ccnc([N+](=O)[O-])c1 + chlorine (ClCl) = O=C(OCCl)c1ccnc([N+](=O)[O-])c1 + hydrogen chloride (Cl) | -27.1 |
| CCc1cc(-c2ccccc2)oc1C(N)=O + nitric acid (O[N+](=O)[O-]) = CCc1cc(-c2ccc([N+](=O)[O-])cc2)oc1C(N)=O + water (O) | -30.2 |
| CCc1cc(-c2ccccc2)oc1C(N)=O + water (O) = CCc1cc(-c2ccccc2)oc1C(=O)O + ammonia (N) | 2.9 |
| CCC(C)(C)N(C)C + methane (C) = ethane (CC) + CCC(C)N(C)C | 3.1 |
| CCC(C)(C)N(C)C + chlorine (ClCl) = CCC(C)(C)N(C)CCl + hydrogen chloride (Cl) | -34.3 |